Bond lengths and angles, computed (isolated molecules, atoms numbered as in the SMILES, hydrogens last):

C#CCC(=S)COc1ccccc1

bond     length (Å)
C1#C2    1.204
C2-C3    1.462
C3-C4    1.512
C4=S5    1.617
C4-C6    1.513
C6-O7    1.412
O7-C8    1.368
C8:C9    1.392
C9:C10   1.396
C10:C11  1.386
C11:C12  1.394
C12:C13  1.385
C13:C8   1.395

angle        value (degrees)
C1-C2-C3     178.1
C2-C3-C4     111.3
C3-C4-S5     122.9
C3-C4-C6     115.7
S5-C4-C6     121.3
C4-C6-O7     113.2
C6-O7-C8     117.3
O7-C8-C9     124.5
O7-C8-C13    115.2
C9-C8-C13    120.3
C8-C9-C10    119.1
C9-C10-C11   121.0
C10-C11-C12  119.3
C11-C12-C13  120.5

C#CCC(=S)CS

bond   length (Å)
C1#C2  1.205
C2-C3  1.462
C3-C4  1.516
C4=S5  1.620
C4-C6  1.500
C6-S7  1.820

angle     value (degrees)
C1-C2-C3  178.4
C2-C3-C4  111.9
C3-C4-S5  122.0
C3-C4-C6  116.2
S5-C4-C6  121.7
C4-C6-S7  110.3

C#CCC(=S)C[S@@](C)=O

bond   length (Å)
C1#C2  1.205
C2-C3  1.462
C3-C4  1.512
C4=S5  1.624
C4-C6  1.491
C6-S7  1.842
S7-C8  1.791
S7=O9  1.482

angle     value (degrees)
C1-C2-C3  178.5
C2-C3-C4  111.8
C3-C4-S5  122.3
C3-C4-C6  115.4
S5-C4-C6  122.2
C4-C6-S7  113.0
C6-S7-C8  98.4
C6-S7-O9  108.3
C8-S7-O9  106.7

C#CCC(=S)Cc1ccc(OC)cc1

bond     length (Å)
C1#C2    1.205
C2-C3    1.462
C3-C4    1.517
C4=S5    1.620
C4-C6    1.507
C6-C7    1.511
C7:C8    1.399
C8:C9    1.382
C9:C10   1.397
C10-O11  1.359
O11-C12  1.414
C10:C13  1.391
C13:C14  1.396
C14:C7   1.388

angle        value (degrees)
C1-C2-C3     178.8
C2-C3-C4     112.8
C3-C4-S5     121.2
C3-C4-C6     115.8
S5-C4-C6     122.9
C4-C6-C7     110.4
C6-C7-C8     120.0
C6-C7-C14    121.6
C8-C7-C14    118.4
C7-C8-C9     121.0
C8-C9-C10    120.0
C9-C10-O11   115.7
C9-C10-C13   119.8
O11-C10-C13  124.5